## Electron affinities of radicals (calculated, gas phase, 298.15 K, ±0.5 kcal/mol)

radical,anion,electron affinity (kcal/mol)
[NH]CCC#CCC1CC1,[NH-]CCC#CCC1CC1,22.4
[NH]c1ccccc1Cc1ccccc1,[NH-]c1ccccc1Cc1ccccc1,42.2
[CH2]C(=O)C(C)(C)CC=O,[CH2-]C(=O)C(C)(C)CC=O,51.5
CC(=O)C(C)(C)[CH]C=O,CC(=O)C(C)(C)[CH-]C=O,52.2
CSC(C[O])CO,CSC(C[O-])CO,64.3
COC(=O)c1ccc2ccc(C([O])=O)nc2c1,COC(=O)c1ccc2ccc(C(=O)[O-])nc2c1,87.2